Reaction energies, calculated (gas phase, 298.15 K, from a machine-learned potential, ±2 kJ/mol)

reaction	heat of reaction (kJ/mol)
OC=COC(F)(F)F + hydrogen bromide (Br) ⇌ OC(Br)COC(F)(F)F	-65
OC=COC(F)(F)F + hydrogen chloride (Cl) ⇌ OC(Cl)COC(F)(F)F	-60
OC=COC(F)(F)F + hydrogen chloride (Cl) ⇌ OCC(Cl)OC(F)(F)F	-50
OC=COC(F)(F)F + hydrogen bromide (Br) ⇌ OCC(Br)OC(F)(F)F	-55
OC=COc1ccccc1 + bromine (BrBr) ⇌ OC(Br)C(Br)Oc1ccccc1	-116
OC=COc1ccccc1 + chlorine (ClCl) ⇌ OC=COc1cccc(Cl)c1 + hydrogen chloride (Cl)	-122
OC=COc1ccccc1 + hydrogen chloride (Cl) ⇌ OCC(Cl)Oc1ccccc1	-58
OC=COc1ccccc1 + chlorine (ClCl) ⇌ OC=COc1ccccc1Cl + hydrogen chloride (Cl)	-115
OC=C[SiH3] + hydrogen bromide (Br) ⇌ OCC([SiH3])Br	-41
OC=C[SiH3] + water (O) ⇌ OCC(O)[SiH3]	3
OC=C[SiH3] + hydrogen chloride (Cl) ⇌ OC(Cl)C[SiH3]	-53
OC=C[SiH3] + bromine (BrBr) ⇌ OC(Br)C([SiH3])Br	-98